# Isomers of C7H5F3S, calculated (gas phase, 298.15 K, from a machine-learned potential, ±0.9 kJ/mol)

{"isomer": "FC(F)(F)/C=C/c1cccs1", "enthalpy_above_the_lowest_of_these_kj_per_mol": 0}
{"isomer": "FC(F)(F)/C=C\\c1cccs1", "enthalpy_above_the_lowest_of_these_kj_per_mol": 18}